Computed enthalpies of isomers (isolated molecules, 298.15 K)

C6H14ClNO2S (±2 kJ/mol):

isomer: ΔH relative to the lowest isomer listed (kJ/mol)
CC(C)(C)CS(=O)(=O)NCCl: 0
CC(C)(C)CNS(=O)(=O)CCl: 14
CN(C)CC[C@@H](Cl)S(C)(=O)=O: 76

C4H9N (±0.6 kJ/mol):

C/C=C/CN: 0
C/C=C\CN: 7

C8H12O2 (±0.8 kJ/mol):

C=C[C@@H](O/C=C/C)C(C)=O: 0
C=C[C@@H](O/C=C\C)C(C)=O: 2

C9H16O2 (±0.9 kJ/mol):

C1CCO[C@@H]2CCO[C@@H]2CC1: 0
C1CCO[C@@H]2CCO[C@H]2CC1: 9

C9H9NO2S (±2 kJ/mol):

CC(=O)c1ccc(C(N)=O)cc1S: 0
CSc1ccc(C=O)c(C(N)=O)c1: 30
Cc1csc(C(=O)O[C@@H](C)C#N)c1: 76
CSc1cc(C=O)nc(C(C)=O)c1: 84
CSc1cc(C(C)=O)cc(C=O)n1: 87
C=Cc1cc(OC(C)=O)cc(S)n1: 88
CS(=O)(=O)c1ccc(CC#N)cc1: 117
C=Cc1ccncc1SC(=O)OC: 125
Cc1cccc(C#N)c1S(C)(=O)=O: 133
COCc1cc(-c2cccs2)no1: 272
O=[N+]([O-])c1ccc2c(c1)SCCC2: 294

C19H31F2NO2 (±1.4 kJ/mol):

FC(F)[C@@H]1[C@H]2CCCO[C@@H]2C[C@@H]1OCC[C@@H]1C[C@H]2CCCC[C@@H]2N1: 0
FC(F)[C@@H]1[C@@H]2CCCO[C@H]2C[C@@H]1OCC[C@H]1C[C@H]2CCCC[C@H]2N1: 17
FC(F)[C@@H]1[C@@H]2CCCO[C@@H]2C[C@@H]1OCC[C@H]1C[C@H]2CCCC[C@H]2N1: 19
FC(F)[C@@H]1[C@@H]2CCCO[C@H]2C[C@H]1OCC[C@H]1C[C@@H]2CCCC[C@@H]2N1: 27

C10H13N3 (±1 kJ/mol):

c1cnc2c(n1)C[C@@H]1CCCN[C@H]21: 0
c1cnc2c(n1)C[C@@H]1CCCN[C@@H]21: 7

C10H11FO2S2 (±3 kJ/mol):

O=C(O)CCSSCc1ccc(F)cc1: 0
CC(=O)OCSSCc1ccc(F)cc1: 40
COC(=O)CSSCc1ccc(F)cc1: 53